# Bond lengths and angles (computed, isolated molecules, atoms numbered as in the SMILES, hydrogens last)

## CC(C)[P@H]CC(C)(C)C

bond: length (Å)
- C1-C2: 1.526
- C2-C3: 1.525
- C2-P4: 1.856
- P4-C5: 1.854
- C5-C6: 1.537
- C6-C7: 1.527
- C6-C8: 1.527
- C6-C9: 1.528
- C1-H10: 1.091
- C1-H11: 1.091
- C1-H12: 1.090
- C2-H13: 1.093
- C3-H14: 1.091
- C3-H15: 1.091
- C3-H16: 1.089
- P4-H17: 1.415
- C5-H18: 1.094
- C5-H19: 1.094
- C7-H20: 1.090
- C7-H21: 1.091
- C7-H22: 1.091
- C8-H23: 1.092
- C8-H24: 1.091
- C8-H25: 1.091
- C9-H26: 1.091
- C9-H27: 1.091
- C9-H28: 1.091

angle: value (degrees)
- C1-C2-C3: 110.6
- C1-C2-P4: 108.9
- C3-C2-P4: 110.5
- C2-P4-C5: 100.1
- P4-C5-C6: 115.7
- C5-C6-C7: 110.5
- C5-C6-C8: 110.5
- C5-C6-C9: 108.1
- C7-C6-C8: 109.7
- C7-C6-C9: 109.0
- C8-C6-C9: 109.1

## CCN1COC[C@H]2CC[C@@H](Oc3nnno3)C[C@@H]2C1

bond: length (Å)
- C1-C2: 1.518
- C2-N3: 1.456
- N3-C4: 1.425
- C4-O5: 1.425
- O5-C6: 1.417
- C6-C7: 1.529
- C7-C8: 1.533
- C8-C9: 1.522
- C9-C10: 1.511
- C10-O11: 1.468
- O11-C12: 1.301
- C12:N13: 1.306
- N13:N14: 1.370
- N14:N15: 1.247
- N15:O16: 1.439
- C10-C17: 1.513
- C17-C18: 1.529
- C18-C19: 1.531
- C19-N3: 1.448
- C18-C7: 1.534
- O16:C12: 1.319
- C1-H20: 1.089
- C1-H21: 1.089
- C1-H22: 1.089
- C2-H23: 1.092
- C2-H24: 1.098
- C4-H25: 1.088
- C4-H26: 1.093
- C6-H27: 1.091
- C6-H28: 1.097
- C7-H29: 1.097
- C8-H30: 1.091
- C8-H31: 1.094
- C9-H32: 1.093
- C9-H33: 1.090
- C10-H34: 1.089
- C17-H35: 1.095
- C17-H36: 1.091
- C18-H37: 1.096
- C19-H38: 1.094
- C19-H39: 1.093

angle: value (degrees)
- C1-C2-N3: 112.4
- C2-N3-C4: 116.6
- C2-N3-C19: 115.2
- C4-N3-C19: 114.7
- N3-C4-O5: 117.4
- C4-O5-C6: 118.7
- O5-C6-C7: 118.9
- C6-C7-C8: 106.5
- C6-C7-C18: 112.5
- C8-C7-C18: 110.5
- C7-C8-C9: 113.2
- C8-C9-C10: 111.5
- C9-C10-O11: 105.4
- C9-C10-C17: 111.5